# Enthalpies of isomers of C9H9BN2O6, calculated (gas phase, 298.15 K, ±0.3 kcal/mol)

isomer: enthalpy above the lowest of these (kcal/mol)
O=C(Cc1ccc([N+](=O)[O-])cc1)O/N=C\B(O)O: 0.8
O=C(Cc1ccc([N+](=O)[O-])cc1)O/N=C/B(O)O: 0.0